Computed geometry of O=C(N[C@@H]1CCCCCN1)[C@@H]1CCCS[C@@H]2CN[C@@H]21, C14H25N3OS (gas phase, Å, at the energy minimum)

Rotational constants (GHz): 0.774, 0.161, 0.153

44
O=C(N[C@@H]1CCCCCN1)[C@@H]1CCCS[C@@H]2CN[C@@H]21
O -0.910 0.016 1.819
C -0.854 -0.318 0.641
N -1.093 0.554 -0.365
C -1.269 1.990 -0.096
C -1.638 2.660 -1.417
C -1.393 4.168 -1.460
C 0.041 4.523 -1.859
C 1.113 4.206 -0.822
C 1.060 2.791 -0.263
N -0.138 2.604 0.549
C -0.429 -1.720 0.238
C -1.061 -2.730 1.202
C -1.256 -4.136 0.641
C -0.003 -4.990 0.555
S 1.235 -4.466 -0.649
C 1.912 -2.969 0.056
C 2.245 -2.824 1.554
N 1.783 -1.418 1.484
C 1.105 -1.655 0.191
H -0.962 0.243 -1.311
H -2.098 2.070 0.606
H -1.061 2.199 -2.227
H -2.685 2.433 -1.620
H -1.641 4.613 -0.495
H -2.068 4.603 -2.198
H 0.091 5.589 -2.093
H 0.272 3.995 -2.790
H 1.013 4.889 0.024
H 2.096 4.383 -1.268
H 1.929 2.627 0.374
H 1.130 2.052 -1.073
H 0.057 2.091 1.397
H -0.776 -1.928 -0.779
H -0.494 -2.765 2.134
H -2.041 -2.340 1.479
H -1.961 -4.661 1.291
H -1.719 -4.077 -0.346
H 0.468 -5.091 1.533
H -0.261 -5.997 0.225
H 2.801 -2.784 -0.546
H 1.638 -3.463 2.197
H 3.293 -2.940 1.824
H 1.157 -1.121 2.223
H 1.374 -0.905 -0.559